Computed conformers (gas phase, atoms numbered as in the SMILES, hydrogens last, ±0.1 kcal/mol)

**CS[C@@H]1CCCCCC[C@H]1[Si](C)(C)C**

conformer: shape, ΔE (kcal/mol)
1: C1-S2-C3-C4 64°; C9-C10-Si11-C12 -157°, 0.00
2: C1-S2-C3-C4 -71°; C9-C10-Si11-C12 -69°, 0.59
3: C1-S2-C3-C4 -63°; C9-C10-Si11-C12 -174°, 0.93
4: C1-S2-C3-C4 -156°; C9-C10-Si11-C12 71°, 1.20
5: C1-S2-C3-C4 -78°; C9-C10-Si11-C12 165°, 2.31

**c1ccc([C@@H]2CNCCO2)cc1**

1: C3-C4-C5-C6 87°; C4 on C5 equatorial, 0.00
2: C3-C4-C5-C6 172°; C4 on C5 equatorial, 1.64
3: C3-C4-C5-C6 -2°; C4 on C5 equatorial, 2.44
4: C3-C4-C5-C6 111°, 7.12
5: C3-C4-C5-C6 86°, 7.22

**CC(C)(C)c1cccc(C(=O)NC[N+](=O)[O-])c1**

1: C1-C2-C5-C6 60°; C8-C9-C10-O11 158°; C9-C10-N12-C13 -172°; C10-N12-C13-N14 76°; N12-C13-N14-O15 -172°, 0.00
2: C1-C2-C5-C6 -179°; C8-C9-C10-O11 21°; C9-C10-N12-C13 171°; C10-N12-C13-N14 -75°; N12-C13-N14-O15 -12°, 0.27
3: C1-C2-C5-C6 -2°; C8-C9-C10-O11 -29°; C9-C10-N12-C13 166°; C10-N12-C13-N14 -85°; N12-C13-N14-O15 -7°, 0.63
4: C1-C2-C5-C6 0°; C8-C9-C10-O11 -159°; C9-C10-N12-C13 175°; C10-N12-C13-N14 180°; N12-C13-N14-O15 -166°, 2.91

**CN[C@@]1(P(C)C)C[C@@H]([C@@H](C)C(=O)OC)[C@H](N)N(CCO)[C@H]1NN**

1: C1-N2-C3-P4 -62°; N2-C3-P4-C5 -69°; C7-C8-C9-C10 81°; C8-C9-C11-O12 35°; C9-C11-O13-C14 -179°, 0.00
2: C1-N2-C3-P4 -59°; N2-C3-P4-C5 -46°; C7-C8-C9-C10 180°; C8-C9-C11-O12 133°; C9-C11-O13-C14 -178°; N2 on C3 axial; P4 on C3 equatorial; C9 on C8 axial; N16 on C15 axial; C18 on N17 equatorial; N22 on C21 equatorial; hydrogen bond O20-H···N17 2.17 Å, 2.63
3: C1-N2-C3-P4 -102°; N2-C3-P4-C5 -58°; C7-C8-C9-C10 -179°; C8-C9-C11-O12 -53°; C9-C11-O13-C14 178°, 3.11
4: C1-N2-C3-P4 -161°; N2-C3-P4-C5 73°; C7-C8-C9-C10 76°; C8-C9-C11-O12 -123°; C9-C11-O13-C14 -180°; N2 on C3 equatorial; P4 on C3 axial; C9 on C8 equatorial; N16 on C15 equatorial; C18 on N17 equatorial; N22 on C21 axial, 5.25
5: C1-N2-C3-P4 -153°; N2-C3-P4-C5 -147°; C7-C8-C9-C10 -49°; C8-C9-C11-O12 -71°; C9-C11-O13-C14 -178°; N2 on C3 equatorial; P4 on C3 axial; C9 on C8 equatorial; N16 on C15 equatorial; C18 on N17 equatorial; N22 on C21 axial, 6.48

**CN[C@@]1(P(C)C)C[C@H]([C@@H](C)C(=O)OC)[C@@H](N)N(CCO)[C@H]1NN**

1: C1-N2-C3-P4 -66°; N2-C3-P4-C5 -153°; C7-C8-C9-C10 -53°; C8-C9-C11-O12 9°; C9-C11-O13-C14 -178°; N2 on C3 axial; P4 on C3 equatorial; C9 on C8 equatorial; N16 on C15 equatorial; C18 on N17 equatorial; N22 on C21 equatorial, 0.00
2: C1-N2-C3-P4 -79°; N2-C3-P4-C5 -18°; C7-C8-C9-C10 -65°; C8-C9-C11-O12 58°; C9-C11-O13-C14 179°; N2 on C3 axial; P4 on C3 equatorial; C9 on C8 equatorial; N16 on C15 equatorial; C18 on N17 equatorial; N22 on C21 equatorial; hydrogen bond O20-H···N16 1.94 Å, 0.90
3: C1-N2-C3-P4 -56°; N2-C3-P4-C5 -47°; C7-C8-C9-C10 -51°; C8-C9-C11-O12 0°; C9-C11-O13-C14 -179°; N2 on C3 axial; P4 on C3 equatorial; C9 on C8 equatorial; N16 on C15 equatorial; C18 on N17 equatorial; N22 on C21 equatorial; hydrogen bond N22-H···O20 2.19 Å, 2.31
4: C1-N2-C3-P4 -161°; N2-C3-P4-C5 -29°; C7-C8-C9-C10 -68°; C8-C9-C11-O12 47°; C9-C11-O13-C14 -179°; N2 on C3 axial; P4 on C3 equatorial; C9 on C8 equatorial; N16 on C15 equatorial; C18 on N17 equatorial; N22 on C21 equatorial; hydrogen bond N16-H···O20 2.20 Å; hydrogen bond N23-H···N2 2.02 Å, 3.80
5: C1-N2-C3-P4 -99°; N2-C3-P4-C5 -164°; C7-C8-C9-C10 45°; C8-C9-C11-O12 -46°; C9-C11-O13-C14 176°; N2 on C3 axial; P4 on C3 equatorial; C9 on C8 equatorial; N16 on C15 equatorial; C18 on N17 axial; N22 on C21 equatorial; hydrogen bond O20-H···N2 1.88 Å; hydrogen bond N22-H···O20 1.98 Å, 5.09

**CN[C@@]1(P(C)C)C[C@H]([C@@H](C)C(=O)OC)[C@H](N)N(CCO)[C@H]1NN**

1: C1-N2-C3-P4 -161°; N2-C3-P4-C5 -44°; C7-C8-C9-C10 67°; C8-C9-C11-O12 -74°; C9-C11-O13-C14 -177°; hydrogen bond N22-H···O20 2.10 Å; hydrogen bond N23-H···N17 2.21 Å, 0.00
2: C1-N2-C3-P4 -180°; N2-C3-P4-C5 77°; C7-C8-C9-C10 69°; C8-C9-C11-O12 108°; C9-C11-O13-C14 173°; N2 on C3 axial; P4 on C3 equatorial; C9 on C8 equatorial; N16 on C15 axial; C18 on N17 equatorial; N22 on C21 equatorial, 1.05
3: C1-N2-C3-P4 52°; N2-C3-P4-C5 159°; C7-C8-C9-C10 74°; C8-C9-C11-O12 -34°; C9-C11-O13-C14 177°; hydrogen bond N22-H···N2 2.11 Å, 1.50
4: C1-N2-C3-P4 46°; N2-C3-P4-C5 173°; C7-C8-C9-C10 169°; C8-C9-C11-O12 -141°; C9-C11-O13-C14 179°; hydrogen bond N22-H···N2 2.08 Å, 3.03
5: C1-N2-C3-P4 -114°; N2-C3-P4-C5 55°; C7-C8-C9-C10 66°; C8-C9-C11-O12 110°; C9-C11-O13-C14 179°; hydrogen bond N16-H···O12 2.28 Å, 4.11